## Computed electron affinities of radicals (isolated molecules, 298.15 K, machine-learned potential, ±0.5 kcal/mol)

radical,anion,electron affinity (kcal/mol)
[O]C(=O)c1cccnc1[N+](=O)[O-],O=C([O-])c1cccnc1[N+](=O)[O-],99.5
[O]C(=O)c1ncccc1Br,O=C([O-])c1ncccc1Br,86.6
[O]C(=O)c1ncccc1Cc1ccccc1,O=C([O-])c1ncccc1Cc1ccccc1,86.8
[O]C(=O)c1ncccc1C=O,O=Cc1cccnc1C(=O)[O-],92.3
[O]c1ncccc1C=O,O=Cc1cccnc1[O-],76.7
O=Cc1cccnc1[S],O=Cc1cccnc1[S-],69.3